**Enthalpies of isomers (computed, gas phase, 298.15 K)**

C7H13Cl2NO2S2Si (±1 kJ/mol):

isomer,ΔH relative to the lowest isomer listed (kJ/mol)
C[Si@](CS)(C[N+](=O)[O-])[C@]1(Cl)SCC[C@H]1Cl,3
C[Si@](CS)(C[N+](=O)[O-])[C@@]1(Cl)SCC[C@@H]1Cl,2
C[Si@](CS)(C[N+](=O)[O-])[C@@]1(Cl)SCC[C@H]1Cl,1
C[Si@](CS)(C[N+](=O)[O-])[C@]1(Cl)SCC[C@@H]1Cl,0

C5H12N2OS2 (±1.9 kJ/mol):

isomer,ΔH relative to the lowest isomer listed (kJ/mol)
CSCNC(=O)[C@H](N)SC,16
CSCNC(=O)NCSC,0

C10H12N6O2 (±1.2 kJ/mol):

isomer,ΔH relative to the lowest isomer listed (kJ/mol)
NCc1c[nH]c(/C=N/O)c1NC(=O)c1ccn[nH]1,3
NCc1c[nH]c(/C=N\O)c1NC(=O)c1ccn[nH]1,0

C9H15FO2 (±0.9 kJ/mol):

isomer,ΔH relative to the lowest isomer listed (kJ/mol)
CC(C)(C)/C(O)=C\C(=O)CCF,64
CC(C)(C)/C(O)=C/C(=O)CCF,0

C13H12N2O2S2 (±3 kJ/mol):

isomer,ΔH relative to the lowest isomer listed (kJ/mol)
C=Cc1sc(S(N)(=O)=O)cc1/N=C/c1ccccc1,137
NS(=O)(=O)c1ccc2ccsc2c1Cc1ccc[nH]1,0

C7H6N8OS (±1.1 kJ/mol):

isomer,ΔH relative to the lowest isomer listed (kJ/mol)
CC(=O)N/C(=N/c1ncncn1)c1nnns1,9
CC(=O)N/C(=N\c1ncncn1)c1nnns1,0

C6H7N5 (±2 kJ/mol):

isomer,ΔH relative to the lowest isomer listed (kJ/mol)
NNc1cnc2[nH]ccc2n1,35
NCn1ncc2cncnc21,0

C5H9N (±0.7 kJ/mol):

isomer,ΔH relative to the lowest isomer listed (kJ/mol)
C=C/C=C\CN,7
C=C/C=C/CN,0